**Calculated reaction energies (isolated molecules, 298.15 K, ±2 kJ/mol)**

reaction	heat of reaction (kJ/mol)
SN1CCNCC1 + ClCl (chlorine) -> SN1CCNC(Cl)C1 + Cl (hydrogen chloride)	-154